Conformers (calculated, gas phase, atoms numbered as in the SMILES, hydrogens last, from a machine-learned potential, ±0.4 kJ/mol)

**NC[C@@H]1C[C@H](C2CC2)CO1**

conformer: shape | energy above the lowest (kJ/mol)
1: H11-N1-C2-C3 -178°; N1-C2-C3-C4 61°; C4-C5-C6-C7 88° | 0.00
2: H11-N1-C2-C3 -52°; N1-C2-C3-C4 177°; C4-C5-C6-C7 89° | 1.55
3: H11-N1-C2-C3 -52°; N1-C2-C3-C4 175°; C4-C5-C6-C7 88° | 1.84
4: H11-N1-C2-C3 -64°; N1-C2-C3-C4 60°; C4-C5-C6-C7 85° | 2.31
5: H11-N1-C2-C3 51°; N1-C2-C3-C4 60°; C4-C5-C6-C7 158° | 2.71

**NC[C@@H]1C[C@@H](C=O)CO1**

1: H10-N1-C2-C3 65°; N1-C2-C3-C4 178°; C4-C5-C6-O7 -9° | 0.00
2: H10-N1-C2-C3 180°; N1-C2-C3-C4 58°; C4-C5-C6-O7 114° | 0.60
3: H10-N1-C2-C3 70°; N1-C2-C3-C4 62°; C4-C5-C6-O7 -116° | 2.45
4: H10-N1-C2-C3 -178°; N1-C2-C3-C4 -180°; C4-C5-C6-O7 118° | 2.75
5: H10-N1-C2-C3 -65°; N1-C2-C3-C4 63°; C4-C5-C6-O7 -9° | 2.75

**NC[C@@H]1C[C@H](C=O)CO1**

1: H10-N1-C2-C3 -174°; N1-C2-C3-C4 54°; C4-C5-C6-O7 -137° | 0.00
2: H10-N1-C2-C3 67°; N1-C2-C3-C4 58°; C4-C5-C6-O7 124° | 4.90
3: H10-N1-C2-C3 -61°; N1-C2-C3-C4 -179°; C4-C5-C6-O7 120° | 6.41
4: H10-N1-C2-C3 64°; N1-C2-C3-C4 178°; C4-C5-C6-O7 121° | 7.43
5: H10-N1-C2-C3 51°; N1-C2-C3-C4 60°; C4-C5-C6-O7 119° | 9.07

**NC[C@@H]1C[C@H](Cc2ccccc2)CO1**

1: H15-N1-C2-C3 65°; N1-C2-C3-C4 61°; C4-C5-C6-C7 -178°; C5-C6-C7-C8 -78° | 0.00
2: H15-N1-C2-C3 64°; N1-C2-C3-C4 176°; C4-C5-C6-C7 66°; C5-C6-C7-C8 77° | 1.71
3: H15-N1-C2-C3 -59°; N1-C2-C3-C4 180°; C4-C5-C6-C7 -178°; C5-C6-C7-C8 101° | 2.27
4: H15-N1-C2-C3 -66°; N1-C2-C3-C4 61°; C4-C5-C6-C7 65°; C5-C6-C7-C8 77° | 2.62
5: H15-N1-C2-C3 50°; N1-C2-C3-C4 61°; C4-C5-C6-C7 -179°; C5-C6-C7-C8 102° | 3.18

**NC[C@@H]1C[C@@H](Cl)CO1**

1: H9-N1-C2-C3 68°; N1-C2-C3-C4 60° | 0.00
2: H9-N1-C2-C3 -173°; N1-C2-C3-C4 55° | 0.22
3: H9-N1-C2-C3 63°; N1-C2-C3-C4 176° | 4.08
4: H9-N1-C2-C3 -177°; N1-C2-C3-C4 -180° | 4.75
5: H9-N1-C2-C3 52°; N1-C2-C3-C4 60° | 5.29

**NC[C@@H]1C[C@H](N)CO1**

1: H9-N1-C2-C3 -58°; N1-C2-C3-C4 179°; C4-C5-N6-H17 -59° | 0.00
2: H9-N1-C2-C3 -177°; N1-C2-C3-C4 61°; C4-C5-N6-H17 69° | 0.11
3: H9-N1-C2-C3 -86°; N1-C2-C3-C4 48°; C4-C5-N6-H17 -172°; hydrogen bond N6-H···N1 2.26 Å | 0.90
4: H9-N1-C2-C3 -51°; N1-C2-C3-C4 177°; C4-C5-N6-H17 -62° | 2.06
5: H9-N1-C2-C3 -53°; N1-C2-C3-C4 175°; C4-C5-N6-H17 -50° | 2.64